Proton affinities (computed, gas phase, 298.15 K, ±0.6 kcal/mol)

CC(C)(C)c1ccc(CO)cc1O

| ion formed | atom | proton affinity (kcal/mol) |
| --- | --- | --- |
| CC(C)(C)c1ccc(C[OH2+])cc1O | O | 193.4 |
| CC(C)(C)c1ccc(CO)cc1[OH2+] | O | 186.6 |

CC(C)(C)c1ccc(F)cc1C#N

| ion formed | atom | proton affinity (kcal/mol) |
| --- | --- | --- |
| CC(C)(C)c1ccc(F)cc1C#[NH+] | N | 194.2 |

CC(C)(C)c1ccc(S(C)(=O)=O)c(S)c1

| ion formed | atom | proton affinity (kcal/mol) |
| --- | --- | --- |
| CC(C)(C)c1ccc(S(C)(=O)=[OH+])c(S)c1 | O | 200.1 |
| CC(C)(C)c1ccc(S(C)(=O)=O)c([SH2+])c1 | S | 193.5 |

CC(C)(C)c1ccc(S(C)(=O)=O)cc1S

| ion formed | atom | proton affinity (kcal/mol) |
| --- | --- | --- |
| CC(C)(C)c1ccc(S(C)(=O)=[OH+])cc1S | O | 199.8 |
| CC(C)(C)c1ccc(S(C)(=O)=O)cc1[SH2+] | S | 187.0 |

CC(C)c1ccc(C(C)(C)C)cc1C(N)=O

| ion formed | atom | proton affinity (kcal/mol) |
| --- | --- | --- |
| CC(C)c1ccc(C(C)(C)C)cc1C(N)=[OH+] | O | 218.1 |

CC(C)c1ccc(C=O)cc1F

| ion formed | atom | proton affinity (kcal/mol) |
| --- | --- | --- |
| CC(C)c1ccc(C=[OH+])cc1F | O | 199.1 |

CCc1cc(C(F)(F)F)ccc1NC(C)=O

| ion formed | atom | proton affinity (kcal/mol) |
| --- | --- | --- |
| CCc1cc(C(F)(F)F)ccc1NC(C)=[OH+] | O | 209.2 |

CCc1cc(C(N)=O)ccc1C(F)(F)F

| ion formed | atom | proton affinity (kcal/mol) |
| --- | --- | --- |
| CCc1cc(C(N)=[OH+])ccc1C(F)(F)F | O | 208.9 |

CCc1cc(Cc2ccccc2)ccc1C#N

| ion formed | atom | proton affinity (kcal/mol) |
| --- | --- | --- |
| CCc1cc(Cc2ccccc2)ccc1C#[NH+] | N | 200.5 |

CCc1cc(F)ccc1C(N)=O

| ion formed | atom | proton affinity (kcal/mol) |
| --- | --- | --- |
| CCc1cc(F)ccc1C(N)=[OH+] | O | 212.6 |

CCc1cc(S(C)(=O)=O)ccc1O

| ion formed | atom | proton affinity (kcal/mol) |
| --- | --- | --- |
| CCc1cc(S(C)(=O)=[OH+])ccc1O | O | 202.1 |
| CCc1cc(S(C)(=O)=O)ccc1[OH2+] | O | 172.7 |